Calculated bond dissociation enthalpies (isolated molecules, 298.15 K, machine-learned potential, ±0.6 kcal/mol):

COc1ccc(C(O)CC=O)cc1

| bond | radicals formed | bond dissociation enthalpy (kcal/mol) |
| --- | --- | --- |
| C-O | methyl radical, [CH3] + [O]c1ccc(C(O)CC=O)cc1 | 64.3 |
| C-O | methoxy radical, C[O] + O=CCC(O)c1cc[c]cc1 | 101.9 |
| C-C | COc1cc[c]cc1 + O=CC[CH]O | 99.8 |
| C-O | COc1ccc([CH]CC=O)cc1 + hydroxyl radical, [OH] | 85.2 |
| C-C | COc1ccc([CH]O)cc1 + [CH2]C=O | 70.4 |
| C-C | [CH2]C(O)c1ccc(OC)cc1 + formyl radical, [CH]=O | 86.3 |
| C-H | [CH2]Oc1ccc(C(O)CC=O)cc1 + hydrogen atom, [H] | 97.5 |
| C-H | COc1[c]cc(C(O)CC=O)cc1 + hydrogen atom, [H] | 112.4 |
| C-H | COc1c[c]c(C(O)CC=O)cc1 + hydrogen atom, [H] | 112.0 |
| C-H | COc1ccc([C](O)CC=O)cc1 + hydrogen atom, [H] | 85.4 |
| O-H | COc1ccc(C([O])CC=O)cc1 + hydrogen atom, [H] | 108.4 |
| C-H | COc1ccc(C(O)[CH]C=O)cc1 + hydrogen atom, [H] | 93.1 |
| C-H | COc1ccc(C(O)C[C]=O)cc1 + hydrogen atom, [H] | 89.8 |

CC(C)c1nc2ccc(Br)cc2[nH]1

| bond | radicals formed | bond dissociation enthalpy (kcal/mol) |
| --- | --- | --- |
| C-C | methyl radical, [CH3] + C[CH]c1nc2ccc(Br)cc2[nH]1 | 76.3 |
| C-C | isopropyl radical, C[CH]C + Brc1ccc2n[c][nH]c2c1 | 107.8 |
| C-Br | CC(C)c1nc2cc[c]cc2[nH]1 + bromine atom, [Br] | 82.4 |
| C-H | [CH2]C(C)c1nc2ccc(Br)cc2[nH]1 + hydrogen atom, [H] | 101.5 |
| C-H | C[C](C)c1nc2ccc(Br)cc2[nH]1 + hydrogen atom, [H] | 84.9 |
| C-H | CC(C)c1nc2[c]cc(Br)cc2[nH]1 + hydrogen atom, [H] | 114.6 |
| C-H | CC(C)c1nc2c[c]c(Br)cc2[nH]1 + hydrogen atom, [H] | 114.2 |
| C-H | CC(C)c1nc2ccc(Br)[c]c2[nH]1 + hydrogen atom, [H] | 114.5 |
| N-H | CC(C)C1=Nc2ccc(Br)cc2[N]1 + hydrogen atom, [H] | 98.7 |

CON1CC(N(C)C)CC1=O

| bond | radicals formed | bond dissociation enthalpy (kcal/mol) |
| --- | --- | --- |
| C-O | methyl radical, [CH3] + CN(C)C1CC(=O)N([O])C1 | 57.1 |
| N-O | methoxy radical, C[O] + CN(C)C1C[N]C(=O)C1 | 59.8 |
| C-N | CON1C[CH]CC1=O + C[N]C | 79.1 |
| C-N | C[N]C1CC(=O)N(OC)C1 + methyl radical, [CH3] | 79.0 |
| C-H | [CH2]ON1CC(N(C)C)CC1=O + hydrogen atom, [H] | 98.9 |
| C-H | CON1[CH]C(N(C)C)CC1=O + hydrogen atom, [H] | 94.4 |
| C-H | CON1C[C](N(C)C)CC1=O + hydrogen atom, [H] | 91.7 |
| C-H | [CH2]N(C)C1CC(=O)N(OC)C1 + hydrogen atom, [H] | 93.5 |
| C-H | CON1CC(N(C)C)[CH]C1=O + hydrogen atom, [H] | 96.6 |